Calculated reaction enthalpies from bond strengths (gas phase, 298.15 K, bond dissociation enthalpies in kJ/mol, from a machine-learned potential, ±3 kJ/mol)

CC(C)OC(=O)Cc1ccc(C(F)(F)F)cc1 + hydrogen bromide (Br) → FC(F)(F)c1ccc(CBr)cc1 + CC(C)OC=O
Broken: C-C in CC(C)OC(=O)Cc1ccc(C(F)(F)F)cc1 335.2, Br-H in hydrogen bromide (Br) 364.7
Formed: C-Br in FC(F)(F)c1ccc(CBr)cc1 242.4, C-H in CC(C)OC=O 412.0
ΔH = 699.9 - 654.4 = 45.5 kJ/mol

CC(C)OC(=O)Cc1ccc(F)cc1 + chloromethane (CCl) → CC(=O)OC(C)C + Fc1ccc(CCl)cc1
Broken: C-C in CC(C)OC(=O)Cc1ccc(F)cc1 336.0, C-Cl in chloromethane (CCl) 349.7
Formed: C-C in CC(=O)OC(C)C 391.4, C-Cl in Fc1ccc(CCl)cc1 299.7
ΔH = 685.7 - 691.1 = -5.4 kJ/mol

CC(C)OC(=O)Cc1ccc(N)cc1 + hydrogen peroxide (OO) → Nc1ccc(CC(=O)O)cc1 + CC(C)OO
Broken: C-O in CC(C)OC(=O)Cc1ccc(N)cc1 424.2, O-O in hydrogen peroxide (OO) 209.5
Formed: C-O in Nc1ccc(CC(=O)O)cc1 454.8, O-O in CC(C)OO 189.9
ΔH = 633.7 - 644.7 = -11.0 kJ/mol

CC(C)OC(=O)Cc1ccco1 + hydrogen peroxide (OO) → 2-propanol (CC(C)O) + O=C(Cc1ccco1)OO
Broken: C-O in CC(C)OC(=O)Cc1ccco1 379.7, O-O in hydrogen peroxide (OO) 209.5
Formed: C-O in 2-propanol (CC(C)O) 398.9, O-O in O=C(Cc1ccco1)OO 189.8
ΔH = 589.2 - 588.7 = 0.5 kJ/mol